Deprotonation enthalpies, calculated (isolated molecules, 298.15 K, machine-learned potential, ±0.7 kcal/mol)

**CC(=O)NCC(=O)Nc1cccc(NC(C)=O)c1**

ion formed: atom | deprotonation enthalpy (kcal/mol)
- CC(=O)NCC(=O)[N-]c1cccc(NC(C)=O)c1: N | 336.1
- CC(=O)[N-]CC(=O)Nc1cccc(NC(C)=O)c1: N | 339.7
- CC(=O)[N-]c1cccc(NC(=O)CNC(C)=O)c1: N | 342.9
- CC(=O)N[CH-]C(=O)Nc1cccc(NC(C)=O)c1: C | 353.8
- [CH2-]C(=O)NCC(=O)Nc1cccc(NC(C)=O)c1: C | 355.8
- [CH2-]C(=O)Nc1cccc(NC(=O)CNC(C)=O)c1: C | 368.4

**CC(=O)NCC(=O)Nc1cccc(S(C)(=O)=O)c1**

- CC(=O)NCC(=O)[N-]c1cccc(S(C)(=O)=O)c1: N | 331.0
- CC(=O)[N-]CC(=O)Nc1cccc(S(C)(=O)=O)c1: N | 335.9
- CC(=O)N[CH-]C(=O)Nc1cccc(S(C)(=O)=O)c1: C | 351.5
- [CH2-]C(=O)NCC(=O)Nc1cccc(S(C)(=O)=O)c1: C | 353.6
- [CH2-]S(=O)(=O)c1cccc(NC(=O)CNC(C)=O)c1: C | 363.2

**CC(=O)Nc1cccc(NC(=O)CC(C)(C)C)c1**

- CC(=O)Nc1cccc([N-]C(=O)CC(C)(C)C)c1: N | 342.3
- CC(=O)[N-]c1cccc(NC(=O)CC(C)(C)C)c1: N | 344.5
- CC(=O)Nc1cccc(NC(=O)[CH-]C(C)(C)C)c1: C | 361.0
- [CH2-]C(=O)Nc1cccc(NC(=O)CC(C)(C)C)c1: C | 363.4

**CC(=O)Nc1cccc(NC(=O)CC(F)(F)F)c1**

- CC(=O)Nc1cccc([N-]C(=O)CC(F)(F)F)c1: N | 336.1
- CC(=O)[N-]c1cccc(NC(=O)CC(F)(F)F)c1: N | 342.4
- CC(=O)Nc1cccc(NC(=O)[CH-]C(F)(F)F)c1: C | 344.9
- [CH2-]C(=O)Nc1cccc(NC(=O)CC(F)(F)F)c1: C | 360.6